**Geometry, calculated (isolated molecules, Å, at the energy minimum)**

40
C13H24N2O
C -0.140 0.137 0.363
H -3.723 -1.340 -0.185
H -0.624 0.861 1.019
H 0.042 -1.586 -2.881
H 1.113 3.648 0.131
C 0.144 -1.080 1.254
N 1.745 1.716 0.788
C -1.071 -1.527 2.086
H -1.010 -2.607 2.223
H 1.537 1.608 -2.206
C 1.134 0.814 -0.182
H -0.023 2.781 1.179
C -2.431 -1.152 1.499
H 0.931 -0.741 1.942
H 1.487 -1.961 -0.289
H 1.447 3.472 1.859
H 3.584 2.568 1.274
H -2.216 -1.542 -1.942
O 0.667 -3.398 0.838
H -1.867 0.657 -0.818
C -0.212 0.293 -2.093
H -0.959 -2.237 -0.960
C -2.757 -1.742 0.128
H 3.256 2.559 -0.465
C -1.722 -1.459 -0.969
H -3.203 -1.474 2.200
H 1.219 -0.544 -3.282
H -2.516 -0.064 1.447
C -1.066 -0.088 -0.869
C 0.700 1.383 -1.543
H -1.002 -1.079 3.078
C 1.033 2.964 0.988
C 0.811 -2.234 0.535
H -0.855 0.668 -2.897
N 0.618 -0.836 -2.521
H 0.119 2.299 -1.410
H -2.885 -2.823 0.218
H 3.681 1.052 0.374
C 3.134 1.989 0.469
H 1.882 0.047 -0.379

Structure: CN(C)[C@@H]1C[C@@H](N)[C@H]2CCCC[C@@H](C=O)[C@H]21

35
C13H11N5O4S2
C 0.675 -1.782 -0.374
C -1.558 0.991 -1.254
C 2.078 -4.191 -0.669
H -0.231 -0.387 -2.286
N -3.648 4.436 1.445
H 2.622 -5.117 -0.776
N 2.905 0.409 0.929
C 0.946 -3.946 -1.434
O -0.546 4.084 0.751
H -0.654 -2.579 -1.850
N -3.878 2.448 -1.252
H 3.368 -3.416 0.874
C 0.251 -2.753 -1.285
H 3.744 0.296 0.383
C 1.802 -2.051 0.420
C -1.688 2.054 -0.353
C -2.918 2.722 -0.366
O 3.559 -1.554 2.222
C -3.276 3.711 0.624
C -3.588 1.509 -2.147
C 2.500 -3.243 0.255
S -0.327 2.680 0.620
H -0.451 0.823 2.041
N -0.078 -0.595 -0.217
C -0.509 1.900 2.177
N -2.494 0.754 -2.179
H -4.327 1.329 -2.915
O 0.867 2.219 -0.030
S 2.402 -0.935 1.666
H 2.185 1.004 0.531
H 0.328 2.242 2.785
H -1.452 2.230 2.606
H 0.593 -4.684 -2.139
C -0.493 -0.041 -1.285
O 1.292 -0.570 2.484

Structure: CS(=O)(=O)c1c(C#N)ncnc1/C=N/c1ccccc1S(N)(=O)=O

15
C4H8ClNS
H 1.625 -1.981 -0.832
Cl -1.308 2.241 -1.448
H -2.083 1.643 0.670
H 0.648 0.084 -1.369
C 1.177 0.313 0.699
C -1.064 -0.129 -0.120
H 0.517 -2.294 0.319
N 0.665 -1.817 -0.561
H -1.344 -0.656 0.797
H -1.713 -0.458 -0.928
C -1.190 1.362 0.125
H 1.200 -0.316 1.590
C 0.404 -0.395 -0.420
H 2.196 0.556 0.408
S 0.271 1.847 1.071

Structure: N[C@@H]1CS[C@@H](Cl)C1

21
C8H11FO
C 1.361 -2.144 0.739
H 0.489 2.424 -0.334
C 2.255 -2.782 -0.308
H -2.301 2.735 -1.654
C -1.683 2.555 -0.789
H -1.674 0.382 -1.150
H -0.903 1.564 1.581
C -0.296 -0.429 1.242
C -1.307 1.138 -0.469
H 0.057 1.943 -2.035
F 2.125 -2.193 -1.551
H 0.511 -0.706 -0.696
H -1.858 3.223 0.042
H -2.215 0.446 1.346
C 0.487 -1.025 0.335
C -0.273 2.079 -1.017
H -0.255 -0.801 2.260
O 1.416 -2.595 1.866
H 3.291 -2.691 0.014
C -1.222 0.713 0.970
H 1.995 -3.836 -0.393

Structure: O=C(/C=C/CC1CC1)CF

42
C13H19ClN4O4S
H -1.713 3.468 -2.060
O -2.091 -2.650 0.378
H -0.705 0.591 -3.516
O -0.675 1.397 -2.997
N 0.606 1.315 -2.370
C 0.019 -4.246 -0.321
O 1.946 1.014 0.932
C 0.065 3.970 0.723
S 0.196 -0.762 -0.856
C 1.795 1.434 -0.338
H -0.311 1.537 1.823
H 1.000 -5.803 -1.430
H -1.083 -2.444 2.172
C -1.438 3.975 -1.143
H -1.134 5.001 -1.317
H 0.995 2.247 -2.462
C -0.445 -0.917 0.867
H 0.920 3.436 1.128
H 3.095 -5.633 -0.072
O 2.636 2.072 -0.913
N 1.287 -3.245 1.456
Cl -3.064 4.154 -0.233
H -1.569 1.599 -0.947
H 2.834 1.285 1.199
H -1.963 2.002 1.424
H -0.680 4.098 1.514
H -2.275 -0.175 0.518
H 0.390 -0.723 1.536
C 0.451 1.045 -0.938
C 0.174 -3.341 0.722
H 3.183 -3.967 1.766
N -0.464 3.267 -0.436
C 2.244 -4.998 0.127
C 2.295 -4.063 1.155
N -1.518 -0.012 1.174
H -0.908 -4.274 -0.872
H 0.403 4.955 0.405
C -1.120 1.387 1.111
C -0.721 1.831 -0.303
C 1.081 -5.089 -0.623
C -0.906 -2.358 1.098
H -2.834 -2.382 0.921

Structure: CN(CCl)[C@@H]1CN[C@@H]([C@@H](O)c2ccccn2)S[C@]1(NO)C(=O)O

42
C13H19ClN4O4S
H -0.826 1.691 -4.233
H 2.083 1.295 -0.571
C -0.944 -0.314 -0.825
C -0.377 2.090 -0.032
C 2.405 -2.419 1.831
O 3.620 -0.569 0.304
H -2.358 3.161 -3.400
S 0.836 -0.707 -0.968
H -1.772 -2.464 1.404
C -0.460 1.439 -3.244
H -0.050 0.442 -3.196
C 2.567 -0.004 1.064
H -1.449 3.758 -2.009
C 0.420 -1.628 3.515
O -1.450 -2.201 0.533
N 1.001 -0.704 2.746
H 0.173 0.917 1.591
H 3.189 -2.680 1.138
H -1.006 2.705 0.608
H 2.111 -4.399 2.600
N 0.585 1.424 0.818
O -1.891 -0.192 1.416
C 1.545 0.648 0.127
C -1.481 -0.860 0.502
N -1.532 -1.042 -1.950
H 2.934 0.786 1.727
C -1.298 1.182 -0.909
Cl 1.061 2.542 -3.108
H -1.365 -2.032 -1.796
C 1.973 -1.097 1.918
H -2.302 1.247 -0.489
H -3.007 2.942 -1.767
H 4.052 0.137 -0.179
N -1.461 1.646 -2.291
O -2.959 -0.937 -1.827
C 1.799 -3.365 2.642
C 0.784 -2.967 3.504
H -0.369 -1.272 4.165
H 0.174 2.754 -0.695
H -3.148 -0.231 -2.454
H 0.290 -3.672 4.157
C -2.097 2.951 -2.364

Structure: CN(CCl)[C@@H]1CN[C@@H]([C@H](O)c2ccccn2)S[C@@]1(NO)C(=O)O